# Computed conformers (isolated molecules, atoms numbered as in the SMILES, hydrogens last, ±0.4 kJ/mol)

## FC(F)c1ncccc1C1CCC1

| conformer | shape | relative energy (kJ/mol) |
| --- | --- | --- |
| 1 | F1-C2-C4-N5 135°; C8-C9-C10-C11 13° | 0.00 |
| 2 | F1-C2-C4-N5 -127°; C8-C9-C10-C11 -14° | 3.46 |
| 3 | F1-C2-C4-N5 -125°; C8-C9-C10-C11 -18° | 10.91 |
| 4 | F1-C2-C4-N5 -107°; C8-C9-C10-C11 144° | 13.90 |
| 5 | F1-C2-C4-N5 -119°; C8-C9-C10-C11 -15° | 16.93 |

## CSc1nc2ccc(C3CC3)cc2[nH]1

| conformer | shape | relative energy (kJ/mol) |
| --- | --- | --- |
| 1 | C1-S2-C3-N4 0°; C7-C8-C9-C10 -145° | 0.00 |
| 2 | C1-S2-C3-N4 -2°; C7-C8-C9-C10 -73° | 2.14 |
| 3 | C1-S2-C3-N4 0°; C7-C8-C9-C10 122° | 2.44 |

## OCC[C@@H]1CC[C@H](B(O)O)CC1

| conformer | shape | relative energy (kJ/mol) |
| --- | --- | --- |
| 1 | H13-O1-C2-C3 -59°; O1-C2-C3-C4 -178°; C2-C3-C4-C5 58°; C6-C7-B8-O9 -177°; C7-B8-O9-H24 180°; C3 on C4 axial; B8 on C7 equatorial | 0.00 |
| 2 | H13-O1-C2-C3 179°; O1-C2-C3-C4 62°; C2-C3-C4-C5 -167°; C6-C7-B8-O9 -76°; C7-B8-O9-H24 177° | 2.72 |
| 3 | H13-O1-C2-C3 -178°; O1-C2-C3-C4 -177°; C2-C3-C4-C5 -60°; C6-C7-B8-O9 96°; C7-B8-O9-H24 4° | 3.88 |
| 4 | H13-O1-C2-C3 179°; O1-C2-C3-C4 -61°; C2-C3-C4-C5 -58°; C6-C7-B8-O9 135°; C7-B8-O9-H24 178° | 13.97 |